Calculated reaction energies (gas phase, 298.15 K, machine-learned potential, ±0.04 eV)

{"reaction": "COc1cccc(C(=O)Cc2ccccc2)c1 + C#N = COc1cccc(C(O)(C#N)Cc2ccccc2)c1", "delta_h_ev": -0.452, "delta_g_ev": 0.046, "log10_k": -0.8}
{"reaction": "COc1cccc(C(=O)Cc2ccccc2)c1 + C = COc1cccc(C(C)=O)c1 + Cc1ccccc1", "delta_h_ev": 0.084, "delta_g_ev": -0.081, "log10_k": 1.4}
{"reaction": "COc1cccc(C(=O)Cc2ccccc2)c1 + ClCl = COc1cccc(C(=O)Cc2ccc(Cl)cc2)c1 + Cl", "delta_h_ev": -1.270, "delta_g_ev": -1.240, "log10_k": 21.0}
{"reaction": "COc1cccc(C(=O)Cc2ccccc2)c1 + CN = CN=C(Cc1ccccc1)c1cccc(OC)c1 + O", "delta_h_ev": 0.005, "delta_g_ev": 0.067, "log10_k": -1.1}
{"reaction": "COc1cccc(C(=O)Cc2ccccc2)c1 + ClCl = COc1cccc(C(=O)C(Cl)c2ccccc2)c1 + Cl", "delta_h_ev": -1.116, "delta_g_ev": -1.088, "log10_k": 18.4}
{"reaction": "COc1cccc(C(=O)Cc2ccccc2)c1 + ClCl = COc1cccc(C(=O)Cc2ccccc2Cl)c1 + Cl", "delta_h_ev": -1.308, "delta_g_ev": -1.263, "log10_k": 21.3}
{"reaction": "COc1cccc(C(=O)Cc2ccccc2)c1 + C = CCc1ccccc1 + COc1cccc(C=O)c1", "delta_h_ev": 0.342, "delta_g_ev": 0.199, "log10_k": -3.4}
{"reaction": "COc1cccc(C(=O)Cc2ccccc2)c1 + O = COc1cccc(C(O)(O)Cc2ccccc2)c1", "delta_h_ev": -0.209, "delta_g_ev": 0.307, "log10_k": -5.2}